Tautomeric equilibria (calculated, gas phase, 298.15 K, machine-learned potential, ±0.7 kcal/mol):

tautomer A	tautomer B	ΔH (A to B) (kcal/mol)	ΔG (A to B) (kcal/mol)	B at equilibrium (%)
C#Cc1ccc2cc(NC(C)=O)oc2c1	C#Cc1ccc2c(c1)OC(=NC(C)=O)C2	8.0	8.5	<1
C#Cc1ccc2cc(NC(C)=O)oc2c1	C#Cc1ccc2cc(N=C(C)O)oc2c1	7.6	8.2	<1
C#Cc1ccc2cc(NC(C)=O)oc2c1	C#Cc1ccc2cc(NC(=C)O)oc2c1	23.6	24.0	<1
C#Cc1ccc2cc(NC(C)=O)oc2c1	C#Cc1ccc2c(c1)OC(=NC(=C)O)C2	25.6	26.3	<1
C#Cc1ccc2cc(OC(C)=O)oc2c1	C#Cc1ccc2cc(OC(=C)O)oc2c1	25.9	26.3	<1
C=Cc1cc2ccc(NC(C)=O)cc2o1	C=Cc1cc2ccc(NC(=C)O)cc2o1	24.3	25.0	<1
C=Cc1cc2ccc(NC(C)=O)cc2o1	C=Cc1cc2ccc(N=C(C)O)cc2o1	10.7	11.2	<1